# Acidities, calculated (isolated molecules, 298.15 K, from a machine-learned potential, ±0.5 kcal/mol)

## CC(C)(C)c1c[nH]c(N)n1

ion formed: atom | deprotonation enthalpy (kcal/mol)
CC(C)(C)c1c[n-]c(N)n1: N | 349.0
CC(C)(C)c1c[nH]c([NH-])n1: N | 361.9

## CC(C)(C)c1c[nH]c(S)n1

CC(C)(C)c1c[nH]c([S-])n1: S | 333.9
CC(C)(C)c1c[n-]c(S)n1: N | 341.8

## CC(C)(C)c1c[nH]c([N+](=O)[O-])n1

CC(C)(C)c1c[n-]c([N+](=O)[O-])n1: N | 329.1

## CC(C)(C)c1c[nH]cn1

CC(C)(C)c1c[n-]cn1: N | 348.7